Bonds broken and formed (computed, isolated molecules, 298.15 K, bond dissociation enthalpies in kJ/mol, from a machine-learned potential, ±2 kJ/mol)

CC(=O)OCC=CCC(=O)O + hydrogen chloride (Cl) -> O=C(O)CC=CCl + methyl acetate (COC(C)=O); broken C-C in CC(=O)OCC=CCC(=O)O 420, Cl-H in hydrogen chloride (Cl) 431; formed C-Cl in O=C(O)CC=CCl 401, C-H in methyl acetate (COC(C)=O) 416; ΔH 851 - 817 = 34 kJ/mol

CC(=O)OCC=CCC(C)(C)C + hydrogen ([H][H]) -> acetaldehyde (CC=O) + CC(C)(C)CC=CCO; broken C-O in CC(=O)OCC=CCC(C)(C)C 421, H-H in hydrogen ([H][H]) 435; formed C-H in acetaldehyde (CC=O) 373, O-H in CC(C)(C)CC=CCO 442; ΔH 856 - 815 = 41 kJ/mol

CC(=O)OCC=CCC1CC1 + water (O) -> CC(=O)OCC=CO + methylcyclopropane (CC1CC1); broken C-C in CC(=O)OCC=CCC1CC1 413, O-H in water (O) 496; formed C-O in CC(=O)OCC=CO 480, C-H in methylcyclopropane (CC1CC1) 412; ΔH 909 - 892 = 17 kJ/mol